Reaction enthalpies from bond strengths (computed, isolated molecules, 298.15 K, bond dissociation enthalpies in kcal/mol, machine-learned potential, ±0.5 kcal/mol):

Cc1ccn[nH]1 + Cl → Cc1cc(Cl)n[nH]1 + [H][H]
Broken: C-H in Cc1ccn[nH]1 117.0, Cl-H in Cl 103.0
Formed: C-Cl in Cc1cc(Cl)n[nH]1 99.8, H-H in [H][H] 104.1
ΔH = 220.0 - 203.9 = 16.1 kcal/mol

ClCc1cc[nH]n1 + OO → Oc1cc[nH]n1 + OCCl
Broken: C-C in ClCc1cc[nH]n1 106.4, O-O in OO 50.1
Formed: C-O in Oc1cc[nH]n1 117.4, C-O in OCCl 94.6
ΔH = 156.5 - 212.0 = -55.5 kcal/mol